Distorted molecules: computed forces (kJ/mol/Å, ±0.9) and positions (Å); atoms in the order of the SMILES, hydrogens last

# N[C@@H]1CCC=C[C@@H]1Br

Energy above the relaxed shape: 202.6 kJ/mol

atom  Fx (kJ/mol/Å)  Fy (kJ/mol/Å)  Fz (kJ/mol/Å)  x (Å)   y (Å)   z (Å)
N1    -3.4           -42.8          30.4           0.406   2.319   0.236
C2    81.9           4.4            -249.5         -0.106  0.985   -0.027
C3    -417.9         459.1          787.2          -0.038  -0.111  0.919
C4    2.3            -193.8         -173.6         -0.942  -1.229  0.791
C5    -59.6          -121.2         -56.9          -0.497  -1.767  -0.536
C6    -3.8           1.1            3.3            0.240   -1.074  -1.409
C7    20.4           70.7           -132.5         0.666   0.330   -1.160
Br8   0.6            3.4            -4.5           2.615   0.311   -0.776
H9    0.4            2.2            -0.5           1.365   2.262   0.557
H10   -2.9           -4.6           6.2            -0.132  2.755   0.975
H11   1.8            -13.5          20.5           -1.121  1.106   -0.425
H12   178.6          -71.7          -0.2           0.829   -0.205  1.491
H13   150.7          -134.7         -207.3         -0.681  0.546   2.000
H14   21.0           40.6           7.4            -2.017  -1.025  0.748
H15   14.5           15.3           4.1            -0.813  -1.995  1.556
H16   4.0            -5.5           -16.8          -0.797  -2.776  -0.794
H17   1.0            -0.4           1.0            0.556   -1.525  -2.339
H18   10.5           -8.4           -18.3          0.615   0.942   -2.055

# C#C[C@@H]1O[C@H]1c1cccs1

Energy above the relaxed shape: 30.2 kJ/mol

atom  Fx (kJ/mol/Å)  Fy (kJ/mol/Å)  Fz (kJ/mol/Å)  x (Å)   y (Å)   z (Å)
C1    0.3            0.5            -0.3           2.426   3.253   -1.151
C2    0.3            0.1            0.8            2.055   2.185   -0.733
C3    -2.4           -0.8           -1.5           1.601   0.920   -0.214
O4    -2.2           -0.8           1.2            1.767   -0.225  -1.062
C5    0.9            2.2            -0.8           0.438   0.231   -0.810
C6    -33.0          -11.1          11.1           -0.429  -0.657  -0.022
C7    -110.8         -66.2          64.8           -1.795  -0.641  0.040
C8    707.7          76.1           -104.6         -2.397  -1.625  0.955
C9    -175.1         58.4           -43.0          -1.323  -2.344  1.533
S10   -37.1          -4.4           7.0            0.233   -1.869  1.001
H11   -0.5           -0.9           0.2            2.759   4.189   -1.524
H12   0.4            0.1            0.5            1.811   0.729   0.831
H13   -0.6           0.2            0.4            -0.037  0.719   -1.654
H14   7.6            8.6            -8.3           -2.404  0.041   -0.536
H15   -367.5         -54.4          66.5           -3.362  -1.767  1.128
H16   11.8           -7.6           6.2            -1.426  -3.152  2.236